# Calculated bonds broken and formed (gas phase, 298.15 K, bond dissociation enthalpies in kJ/mol, machine-learned potential, ±2 kJ/mol)

Cc1nc(C(N)=O)co1 + ClCl → CCl + NC(=O)c1coc(Cl)n1: ΔH -46 kJ/mol
  broken: C-C in Cc1nc(C(N)=O)co1 479, Cl-Cl in ClCl 242
  formed: C-Cl in CCl 350, C-Cl in NC(=O)c1coc(Cl)n1 417

C#Cn1nnnc1C(C)C + CCl → CC(C)C + C#Cn1nnnc1Cl: ΔH 43 kJ/mol
  broken: C-C in C#Cn1nnnc1C(C)C 484, C-Cl in CCl 350
  formed: C-C in CC(C)C 369, C-Cl in C#Cn1nnnc1Cl 422

C=CC(NC=CC)c1cccs1 + BrBr → Brc1cccs1 + C=CC(Br)NC=CC: ΔH -22 kJ/mol
  broken: C-C in C=CC(NC=CC)c1cccs1 353, Br-Br in BrBr 192
  formed: C-Br in Brc1cccs1 350, C-Br in C=CC(Br)NC=CC 217

CS(=O)(=O)c1nc(Br)cs1 + N → NBr + CS(=O)(=O)c1nccs1: ΔH 92 kJ/mol
  broken: Br-C in CS(=O)(=O)c1nc(Br)cs1 339, N-H in N 449
  formed: Br-N in NBr 218, C-H in CS(=O)(=O)c1nccs1 478